Relaxed molecules, computed positions (Å). Atoms in the order of the SMILES, hydrogens last

CO/C(C)=C\NC(C)=O

Positions:
C1 -2.528 1.240 0.372
O2 -1.116 1.145 0.294
C3 -0.542 0.173 1.088
C4 -1.047 -0.010 2.479
C5 0.505 -0.483 0.581
N6 0.969 -0.243 -0.712
C7 2.009 -0.938 -1.259
C8 2.366 -0.552 -2.672
O9 2.598 -1.814 -0.655
H10 -2.826 1.970 -0.374
H11 -2.853 1.581 1.354
H12 -2.997 0.281 0.148
H13 -2.074 -0.376 2.502
H14 -1.017 0.933 3.028
H15 -0.421 -0.731 2.997
H16 1.064 -1.211 1.143
H17 0.506 0.473 -1.242
H18 3.440 -0.398 -2.728
H19 1.850 0.342 -3.014
H20 2.113 -1.382 -3.331

Bonds of each atom but hydrogen, with their lengths:
C1: O2 1.417, H10 1.085, H11 1.089, H12 1.091
O2: C1 1.417, C3 1.380
C3: O2 1.380, C4 1.491, C5 1.336
C4: C3 1.491, H13 1.091, H14 1.092, H15 1.086
C5: C3 1.336, N6 1.395, H16 1.076
N6: C5 1.395, C7 1.365, H17 1.004
C7: N6 1.365, C8 1.508, O9 1.216
C8: C7 1.508, H18 1.086, H19 1.087, H20 1.090
O9: C7 1.216

Double bonds: C3=C5, C7=O9

C3=C5 Z: O2 and N6 on the same side

CC(=O)N[C@H]1NC(=O)[C@@H]1C

Positions:
C1 -2.531 1.259 -1.881
C2 -1.943 0.380 -0.809
O3 -2.600 -0.449 -0.207
N4 -0.620 0.572 -0.528
C5 0.022 -0.297 0.415
N6 0.269 -1.664 -0.042
C7 1.622 -1.618 0.177
O8 2.492 -2.445 0.130
C9 1.552 -0.128 0.562
C10 2.096 0.212 1.932
H11 -3.360 1.817 -1.451
H12 -1.811 1.956 -2.303
H13 -2.929 0.627 -2.670
H14 -0.055 1.095 -1.171
H15 -0.529 -0.264 1.352
H16 -0.367 -2.440 -0.129
H17 1.976 0.512 -0.213
H18 1.897 1.251 2.188
H19 3.173 0.049 1.954
H20 1.644 -0.424 2.692

Bonds of each atom but hydrogen, with their lengths:
C1: C2 1.506, H11 1.088, H12 1.087, H13 1.086
C2: C1 1.506, O3 1.217, N4 1.366
O3: C2 1.217
N4: C2 1.366, C5 1.434, H14 1.003
C5: N4 1.434, N6 1.462, C9 1.546, H15 1.088
N6: C5 1.462, C7 1.371, H16 1.007
C7: N6 1.371, O8 1.201, C9 1.541
O8: C7 1.201
C9: C5 1.546, C7 1.541, C10 1.513, H17 1.091
C10: C9 1.513, H18 1.088, H19 1.089, H20 1.089

Double bonds: C2=O3, C7=O8

C(#Cc1ccncc1)Cc1ccco1

Positions:
C1 -0.490 0.249 1.014
C2 -1.031 -0.275 0.069
C3 -1.665 -0.892 -1.053
C4 -1.076 -0.865 -2.318
C5 -1.733 -1.478 -3.375
N6 -2.909 -2.103 -3.263
C7 -3.464 -2.123 -2.048
C8 -2.893 -1.542 -0.924
C9 0.170 0.896 2.147
C10 1.604 1.207 1.887
C11 2.760 0.767 2.441
C12 3.818 1.450 1.757
C13 3.216 2.248 0.844
O14 1.863 2.115 0.909
H15 -0.126 -0.373 -2.469
H16 -1.295 -1.467 -4.364
H17 -4.416 -2.632 -1.970
H18 -3.389 -1.593 0.034
H19 -0.366 1.815 2.395
H20 0.118 0.248 3.022
H21 2.848 0.045 3.233
H22 4.876 1.359 1.925
H23 3.584 2.940 0.110

Bonds of each atom but hydrogen, with their lengths:
C1: C2 1.208, C9 1.462
C2: C1 1.208, C3 1.429
C3: C2 1.429, C4 1.396, C8 1.395
C4: C3 1.396, C5 1.387, H15 1.080
C5: C4 1.387, N6 1.336, H16 1.082
N6: C5 1.336, C7 1.336
C7: N6 1.336, C8 1.388, H17 1.082
C8: C3 1.395, C7 1.388, H18 1.080
C9: C1 1.462, C10 1.490, H19 1.092, H20 1.090
C10: C9 1.490, C11 1.355, O14 1.359
C11: C10 1.355, C12 1.433, H21 1.075
C12: C11 1.433, C13 1.354, H22 1.075
C13: C12 1.354, O14 1.361, H23 1.074
O14: C10 1.359, C13 1.361

Triple bond: C1#C2
Aromatic bonds: C3:C4, C3:C8, C4:C5, C5:N6, N6:C7, C7:C8, C10:C11, C10:O14, C11:C12, C12:C13, C13:O14

C=C[C@H](N/C=C/[SiH3])c1ccc(C(F)(F)F)cc1

Positions:
C1 1.318 1.533 2.848
C2 0.384 2.085 2.078
C3 -0.198 1.479 0.826
N4 -1.620 1.296 1.026
C5 -2.490 1.222 -0.035
C6 -2.162 1.072 -1.335
Si7 -3.461 0.947 -2.628
C8 0.500 0.202 0.408
C9 0.009 -1.046 0.772
C10 0.686 -2.205 0.405
C11 1.860 -2.113 -0.330
C12 2.616 -3.339 -0.743
F13 3.845 -3.363 -0.206
F14 2.780 -3.393 -2.072
F15 2.003 -4.465 -0.373
C16 2.360 -0.867 -0.704
C17 1.678 0.281 -0.334
H18 1.672 2.044 3.732
H19 1.755 0.573 2.615
H20 -0.026 3.055 2.341
H21 -0.057 2.204 0.011
H22 -1.996 1.625 1.896
H23 -3.531 1.268 0.266
H24 -1.114 0.999 -1.604
H25 -3.348 2.024 -3.635
H26 -4.780 1.052 -1.968
H27 -3.395 -0.336 -3.360
H28 -0.914 -1.108 1.329
H29 0.298 -3.174 0.682
H30 3.271 -0.802 -1.282
H31 2.062 1.251 -0.624

Bonds of each atom but hydrogen, with their lengths:
C1: C2 1.330, H18 1.081, H19 1.080
C2: C1 1.330, C3 1.508, H20 1.085
C3: C2 1.508, N4 1.448, C8 1.514, H21 1.100
N4: C3 1.448, C5 1.374, H22 1.003
C5: N4 1.374, C6 1.349, H23 1.085
C6: C5 1.349, Si7 1.837, H24 1.084
Si7: C6 1.837, H25 1.479, H26 1.479, H27 1.479
C8: C3 1.514, C9 1.390, C17 1.394
C9: C8 1.390, C10 1.392, H28 1.080
C10: C9 1.392, C11 1.388, H29 1.080
C11: C10 1.388, C12 1.498, C16 1.394
C12: C11 1.498, F13 1.341, F14 1.340, F15 1.334
F13: C12 1.341
F14: C12 1.340
F15: C12 1.334
C16: C11 1.394, C17 1.386, H30 1.081
C17: C8 1.394, C16 1.386, H31 1.083

Double bonds: C1=C2, C5=C6
Aromatic bonds: C8:C9, C8:C17, C9:C10, C10:C11, C11:C16, C16:C17

C3 [C@H]: H21, N4, C8 anticlockwise seen from C2
C5=C6 E: N4 and Si7 on opposite sides

CO[C@](O)(CP(C)C)C(F)F

Positions:
C1 0.308 1.222 -2.617
O2 0.138 0.382 -1.482
C3 -0.480 0.977 -0.371
O4 0.213 2.109 0.071
C5 -0.566 -0.105 0.691
P6 1.118 -0.634 1.242
C7 1.424 -2.063 0.139
C8 0.636 -1.518 2.774
C9 -1.862 1.522 -0.744
F10 -2.540 1.873 0.374
F11 -2.583 0.559 -1.369
H12 1.024 0.722 -3.262
H13 0.700 2.196 -2.327
H14 -0.630 1.343 -3.161
H15 0.999 1.795 0.536
H16 -1.143 -0.950 0.311
H17 -1.080 0.308 1.558
H18 1.557 -1.704 -0.878
H19 0.592 -2.768 0.161
H20 2.332 -2.575 0.456
H21 1.504 -2.040 3.176
H22 0.297 -0.801 3.521
H23 -0.157 -2.244 2.591
H24 -1.802 2.396 -1.391

Bonds of each atom but hydrogen, with their lengths:
C1: O2 1.422, H12 1.086, H13 1.089, H14 1.091
O2: C1 1.422, C3 1.404
C3: O2 1.404, O4 1.399, C5 1.519, C9 1.532
O4: C3 1.399, H15 0.966
C5: C3 1.519, P6 1.849, H16 1.091, H17 1.089
P6: C5 1.849, C7 1.831, C8 1.833
C7: P6 1.831, H18 1.087, H19 1.091, H20 1.090
C8: P6 1.833, H21 1.090, H22 1.090, H23 1.091
C9: C3 1.532, F10 1.354, F11 1.356, H24 1.089
F10: C9 1.354
F11: C9 1.356

C[C@H](OO)c1ccc(C(F)(F)F)cc1

Positions:
C1 -0.367 -3.022 0.519
C2 0.284 -2.124 -0.516
O3 1.671 -2.432 -0.436
O4 2.318 -1.757 -1.539
C5 0.033 -0.660 -0.254
C6 -0.806 0.075 -1.083
C7 -1.052 1.420 -0.831
C8 -0.446 2.035 0.257
C9 -0.664 3.497 0.505
F10 -0.622 3.796 1.809
F11 -1.845 3.914 0.039
F12 0.276 4.245 -0.093
C13 0.405 1.314 1.090
C14 0.638 -0.031 0.835
H15 -0.166 -4.066 0.290
H16 -1.443 -2.856 0.523
H17 0.018 -2.797 1.512
H18 -0.068 -2.377 -1.519
H19 2.638 -0.956 -1.105
H20 -1.265 -0.403 -1.938
H21 -1.707 1.987 -1.476
H22 0.873 1.799 1.934
H23 1.297 -0.597 1.479

Bonds of each atom but hydrogen, with their lengths:
C1: C2 1.517, H15 1.088, H16 1.089, H17 1.089
C2: C1 1.517, O3 1.423, C5 1.508, H18 1.093
O3: C2 1.423, O4 1.446
O4: O3 1.446, H19 0.966
C5: C2 1.508, C6 1.390, C14 1.396
C6: C5 1.390, C7 1.390, H20 1.082
C7: C6 1.390, C8 1.389, H21 1.080
C8: C7 1.389, C9 1.499, C13 1.392
C9: C8 1.499, F10 1.338, F11 1.336, F12 1.342
F10: C9 1.338
F11: C9 1.336
F12: C9 1.342
C13: C8 1.392, C14 1.389, H22 1.080
C14: C5 1.396, C13 1.389, H23 1.081

Aromatic bonds: C5:C6, C5:C14, C6:C7, C7:C8, C8:C13, C13:C14

C2 [C@H]: H18, O3, C5 anticlockwise seen from C1